Geometry, calculated (isolated molecules, Å, at the energy minimum)

27
C9H16O2
H 1.815 1.219 2.812
C -0.424 -0.221 -2.362
C -0.118 0.611 1.991
H 0.139 1.774 -1.758
H -0.702 1.479 2.304
H 0.486 -0.660 -1.947
H -1.758 -1.417 -1.136
O 1.344 0.912 0.092
H 1.138 -1.772 2.540
C -1.578 -1.198 -2.187
C -0.686 1.077 -1.620
C 1.091 0.419 2.856
H 2.720 -1.069 3.102
H -0.789 -0.247 2.066
O -0.887 0.866 -0.212
H 1.523 0.070 5.010
H -1.370 -2.137 -2.700
H -2.497 -0.784 -2.607
H -0.051 -0.640 4.435
C 0.934 -0.279 4.176
H 0.011 -0.814 -4.396
H -1.072 0.569 -4.269
H -1.613 1.531 -1.966
C 0.230 0.805 0.536
C -0.190 0.097 -3.833
C 1.649 -0.960 3.039
H 0.656 0.770 -3.966
SMILES: CC(C)COC(=O)CC1CC1

21
C7H11NO2
C 0.341 2.442 -2.774
H -3.459 -0.498 1.714
O 0.650 -0.459 -0.936
H 1.061 -2.176 2.482
C -0.170 -1.450 1.051
C -2.459 -0.866 1.889
C 0.753 -0.422 0.401
H 1.527 0.132 -2.654
C 0.753 1.854 -1.653
H -0.065 -2.373 0.476
N 0.163 -1.715 2.432
H 2.413 0.588 -1.176
O 1.466 0.336 1.006
C 1.434 0.526 -1.646
H 0.473 1.964 -3.736
H -2.192 -1.173 2.889
H 0.278 -0.832 2.916
H -1.865 -0.663 -0.116
C -1.587 -0.958 0.888
H 0.618 2.332 -0.691
H -0.133 3.412 -2.762
SMILES: C=CCOC(=O)[C@@H](N)C=C

24
C9H13NO
H -1.349 1.743 -0.347
H -2.631 1.909 -2.493
H -1.563 0.698 -3.217
O 0.007 0.398 -1.138
H 0.135 -2.309 -1.549
H -0.358 -3.383 -0.231
C 0.686 -1.883 1.646
C 1.284 -1.006 2.543
H 1.931 1.012 2.909
C -1.625 1.491 -2.475
C -0.387 -2.358 -0.595
H 0.567 -2.927 1.903
H 1.183 2.272 -0.386
C 1.024 0.807 0.977
H 1.900 2.626 1.076
N 1.142 2.151 0.614
H -1.428 -2.096 -0.786
H -0.921 2.275 -2.748
H 1.628 -1.367 3.501
C 0.408 -0.083 0.093
C -1.312 0.954 -1.102
C 1.457 0.331 2.214
H -2.021 0.174 -0.813
C 0.240 -1.430 0.405
SMILES: CCOc1c(C)cccc1N

31
C12H17NO
H -1.103 1.995 4.934
C 0.278 -0.807 3.645
H 1.772 -1.015 -3.927
H 1.002 -0.178 -0.172
H 0.679 -1.766 3.942
H -1.489 -0.682 -2.814
C -0.989 -1.329 -2.081
H -1.984 -0.144 -0.591
C -1.035 -0.673 -0.703
H 0.192 -0.253 -4.121
N 0.371 -1.635 -2.526
C -0.209 0.068 4.605
C 0.260 -0.474 2.291
H -0.523 1.498 -2.173
H -1.004 -1.441 0.069
O -0.301 1.215 0.615
H -1.561 -2.255 -2.041
H 0.644 -1.177 1.569
H -0.192 -0.202 5.650
C -0.745 1.645 2.859
H -1.135 2.597 2.530
C 0.931 -0.590 -3.378
C 1.420 0.615 -2.590
H 2.298 0.323 -2.009
H 0.363 -2.502 -3.041
C -0.721 1.300 4.200
C -0.253 0.760 1.896
C 0.396 1.234 -1.642
H 0.806 2.161 -1.240
C 0.081 0.338 -0.452
H 1.747 1.373 -3.304
SMILES: c1ccc(O[C@@H]2CCCNCC2)cc1

29
C10H13NO5
C 1.796 2.303 -0.382
C -0.206 -0.917 0.213
H -3.826 -2.225 -0.802
C 0.690 0.119 0.050
H -3.697 -3.469 0.474
C 1.723 -1.750 0.656
O -2.094 -2.261 0.342
H -0.287 2.670 -2.040
H 2.279 2.304 0.596
H -1.434 1.786 0.699
H -1.139 1.148 -1.767
O 0.433 -2.067 0.586
H 2.481 1.864 -1.109
C -0.164 1.627 -1.748
O -2.386 -0.115 -0.258
H 1.623 3.339 -0.671
H -4.033 -1.765 0.897
C -1.667 -1.029 0.068
H -0.575 3.299 0.395
N 2.633 -2.793 1.033
C 1.965 -0.452 0.349
O 3.813 -2.471 1.092
H 2.929 0.020 0.341
H -0.011 2.211 1.667
C -0.452 2.251 0.671
H 0.484 1.143 -2.480
C 0.459 1.562 -0.350
C -3.511 -2.433 0.216
O 2.173 -3.898 1.263
SMILES: COC(=O)c1oc([N+](=O)[O-])cc1C(C)(C)C

41
C14H25NO
C 0.585 1.449 -0.726
C -1.503 -2.669 -1.476
H 0.583 -1.968 -0.270
H 2.852 -0.944 -0.099
C 3.060 1.198 -0.293
H -2.993 -1.650 0.385
H -0.982 -3.453 -2.028
H 0.457 3.574 -0.449
H -1.764 2.706 0.245
O 1.398 0.002 1.035
C -1.259 -1.150 1.579
H -1.755 0.305 0.091
H 4.034 1.061 -0.768
C -0.956 0.152 0.823
N -1.459 -3.052 -0.073
C 0.389 2.676 0.170
H 3.155 2.045 0.387
C -0.828 -1.321 -1.755
H -1.823 -3.988 0.015
H 3.368 -0.138 1.379
H -0.987 3.524 1.592
H -0.217 1.315 2.482
H 2.160 2.468 -1.791
C 2.717 -0.046 0.512
H -0.158 1.488 -1.530
C -2.152 -2.173 0.867
H 1.205 2.726 0.892
C 0.428 -1.094 -0.902
H -1.967 1.339 2.294
H 2.067 0.762 -2.155
C 0.370 0.125 0.037
C 1.989 1.486 -1.344
H -0.332 -1.636 1.886
H -2.531 -2.624 -1.866
H 1.295 -1.017 -1.553
H -2.585 -2.813 1.637
H -1.550 -0.522 -1.599
C -0.920 2.651 0.941
C -1.023 1.367 1.747
H -0.584 -1.288 -2.817
H -1.783 -0.874 2.498
SMILES: C1CO[C@@]23CCCNCC[C@H]2CCC[C@H]3C1